Computed conformers (gas phase, atoms numbered as in the SMILES, hydrogens last, from a machine-learned potential, ±0.004 eV)

O=C(Nc1nnon1)N[C@]12CC[C@@H]1CCS2

| conformer | shape | energy above the lowest (eV) |
| --- | --- | --- |
| 1 | O1-C2-N3-C4 -174°; C2-N3-C4-N5 178°; O1-C2-N9-C10 13°; C2-N9-C10-C11 -74°; hydrogen bond N9-H···N8 2.01 Å | 0.000 |
| 2 | O1-C2-N3-C4 -175°; C2-N3-C4-N5 3°; O1-C2-N9-C10 14°; C2-N9-C10-C11 -75°; hydrogen bond N9-H···N5 2.02 Å | 0.062 |
| 3 | O1-C2-N3-C4 -180°; C2-N3-C4-N5 180°; O1-C2-N9-C10 -14°; C2-N9-C10-C11 174°; hydrogen bond N9-H···N8 1.98 Å | 0.110 |

O=C(Nc1nnon1)N[C@H]1CC[C@H](Sc2nn[nH]n2)C1

| conformer | shape | energy above the lowest (eV) |
| --- | --- | --- |
| 1 | O1-C2-N3-C4 177°; C2-N3-C4-N5 -177°; O1-C2-N9-C10 -2°; C2-N9-C10-C11 174°; C12-C13-S14-C15 71°; hydrogen bond N9-H···N8 2.02 Å | 0.000 |
| 2 | O1-C2-N3-C4 175°; C2-N3-C4-N5 -176°; O1-C2-N9-C10 -1°; C2-N9-C10-C11 171°; C12-C13-S14-C15 72°; hydrogen bond N9-H···N8 2.01 Å | 0.019 |
| 3 | O1-C2-N3-C4 179°; C2-N3-C4-N5 -178°; O1-C2-N9-C10 -1°; C2-N9-C10-C11 -61°; C12-C13-S14-C15 -65°; hydrogen bond N9-H···N8 2.02 Å | 0.026 |
| 4 | O1-C2-N3-C4 -177°; C2-N3-C4-N5 177°; O1-C2-N9-C10 3°; C2-N9-C10-C11 -64°; C12-C13-S14-C15 173°; hydrogen bond N9-H···N8 2.02 Å | 0.038 |
| 5 | O1-C2-N3-C4 -180°; C2-N3-C4-N5 179°; O1-C2-N9-C10 3°; C2-N9-C10-C11 172°; C12-C13-S14-C15 -60°; hydrogen bond N9-H···N8 2.01 Å | 0.050 |

O=C(Nc1nnon1)N[C@H]1CC[C@@H](Sc2nn[nH]n2)C1

| conformer | shape | energy above the lowest (eV) |
| --- | --- | --- |
| 1 | O1-C2-N3-C4 179°; C2-N3-C4-N5 2°; O1-C2-N9-C10 3°; C2-N9-C10-C11 81°; C12-C13-S14-C15 66°; hydrogen bond N9-H···N5 2.13 Å; hydrogen bond N18-H···N6 2.27 Å | 0.000 |
| 2 | O1-C2-N3-C4 172°; C2-N3-C4-N5 -174°; O1-C2-N9-C10 -9°; C2-N9-C10-C11 -179°; C12-C13-S14-C15 -171°; hydrogen bond N9-H···N8 2.00 Å | 0.048 |
| 3 | O1-C2-N3-C4 172°; C2-N3-C4-N5 -173°; O1-C2-N9-C10 -10°; C2-N9-C10-C11 -176°; C12-C13-S14-C15 -173°; hydrogen bond N9-H···N8 2.00 Å | 0.061 |
| 4 | O1-C2-N3-C4 180°; C2-N3-C4-N5 180°; O1-C2-N9-C10 -3°; C2-N9-C10-C11 163°; C12-C13-S14-C15 62°; hydrogen bond N9-H···N8 2.03 Å | 0.073 |
| 5 | O1-C2-N3-C4 180°; C2-N3-C4-N5 -179°; O1-C2-N9-C10 1°; C2-N9-C10-C11 -56°; C12-C13-S14-C15 -169°; hydrogen bond N9-H···N8 2.02 Å | 0.076 |

O=C(Nc1nnon1)c1cccc(CCCl)c1/C=C/Cl

| conformer | shape | energy above the lowest (eV) |
| --- | --- | --- |
| 1 | O1-C2-N3-C4 -172°; C2-N3-C4-N5 174°; O1-C2-C9-C10 59°; C12-C13-C14-C15 92°; C13-C14-C15-Cl16 177° | 0.000 |
| 2 | O1-C2-N3-C4 -172°; C2-N3-C4-N5 176°; O1-C2-C9-C10 61°; C12-C13-C14-C15 -100°; C13-C14-C15-Cl16 180° | 0.004 |
| 3 | O1-C2-N3-C4 9°; C2-N3-C4-N5 175°; O1-C2-C9-C10 57°; C12-C13-C14-C15 97°; C13-C14-C15-Cl16 -65° | 0.055 |
| 4 | O1-C2-N3-C4 167°; C2-N3-C4-N5 170°; O1-C2-C9-C10 -59°; C12-C13-C14-C15 102°; C13-C14-C15-Cl16 -179° | 0.074 |